Tautomers, calculated (gas phase, 298.15 K, machine-learned potential, ±1.7 kJ/mol):

tautomer A,tautomer B,ΔH (A to B) (kJ/mol),ΔG (A to B) (kJ/mol)
C#Cc1nccc(S)n1,C#Cc1nccc(=S)[nH]1,1,2
C#Cc1nccc(S)n1,C#Cc1nc(=S)cc[nH]1,43,43
C=CCc1ncccn1,C=CC=C1N=CC=CN1,71,71
C=Cc1nccc(N)n1,C=Cc1nccc(=N)[nH]1,53,52
C=Cc1nccc(N)n1,C=Cc1nc(=N)cc[nH]1,74,72
CC(=O)c1ncccn1,C=C(O)c1ncccn1,15,19
CC(C)c1ccncn1,CC(C)=C1C=CNC=N1,77,71
CC(C)c1ccncn1,CC(C)=C1C=CN=CN1,75,72
CC(C)c1ncccn1,CC(C)=C1N=CC=CN1,95,91
CCc1ccncn1,CC=C1C=CNC=N1,77,73